**Calculated bonds broken and formed (isolated molecules, 298.15 K, bond dissociation enthalpies in kJ/mol, machine-learned potential, ±3 kJ/mol)**

C#CCNS(=O)(=O)c1cccc(C(N)=O)c1 + methane (C) → C#CCNS(C)(=O)=O + carbamoylbenzene (NC(=O)c1ccccc1): ΔH 12.3 kJ/mol
  broken: S-C in C#CCNS(=O)(=O)c1cccc(C(N)=O)c1 359.5, C-H in methane (C) 438.0
  formed: S-C in C#CCNS(C)(=O)=O 313.0, C-H in carbamoylbenzene (NC(=O)c1ccccc1) 472.2

C#CCNS(=O)(=O)c1cccc(OC(C)=O)c1 + hydrogen chloride (Cl) → C#CCNS(=O)(=O)c1cccc(Cl)c1 + acetic acid (CC(=O)O): ΔH -5.4 kJ/mol
  broken: C-O in C#CCNS(=O)(=O)c1cccc(OC(C)=O)c1 424.9, Cl-H in hydrogen chloride (Cl) 431.1
  formed: C-Cl in C#CCNS(=O)(=O)c1cccc(Cl)c1 404.1, O-H in acetic acid (CC(=O)O) 457.3

C#CCNS(=O)(=O)c1cccc(OC)c1 + hydrogen sulfide (S) → COc1cccc(S(=O)(=O)NCS)c1 + acetylene (C#C): ΔH 27.3 kJ/mol
  broken: C-C in C#CCNS(=O)(=O)c1cccc(OC)c1 494.3, S-H in hydrogen sulfide (S) 380.5
  formed: C-S in COc1cccc(S(=O)(=O)NCS)c1 290.3, C-H in acetylene (C#C) 557.2

C#Cc1cccc(S(=O)(=O)NCC#N)c1 + chlorine (ClCl) → hydrogen chloride (Cl) + C#Cc1cccc(S(=O)(=O)NC(Cl)C#N)c1: ΔH -102.0 kJ/mol
  broken: H-C in C#Cc1cccc(S(=O)(=O)NCC#N)c1 363.8, Cl-Cl in chlorine (ClCl) 242.0
  formed: H-Cl in hydrogen chloride (Cl) 431.1, C-Cl in C#Cc1cccc(S(=O)(=O)NC(Cl)C#N)c1 276.7